# Conformers of NCCC[C@@H](Cl)OC(F)(F)F (computed, isolated molecules, atoms numbered as in the SMILES, hydrogens last, machine-learned potential, ±0.1 kcal/mol)

conformer: shape, energy above the lowest (kcal/mol)
- 1: H12-N1-C2-C3 68°; N1-C2-C3-C4 64°; C2-C3-C4-C5 -80°; C3-C4-C5-Cl6 175°; C4-C5-O7-C8 144°, 0.00
- 2: H12-N1-C2-C3 -68°; N1-C2-C3-C4 -62°; C2-C3-C4-C5 179°; C3-C4-C5-Cl6 174°; C4-C5-O7-C8 145°, 0.97
- 3: H12-N1-C2-C3 -66°; N1-C2-C3-C4 -179°; C2-C3-C4-C5 -177°; C3-C4-C5-Cl6 175°; C4-C5-O7-C8 145°, 1.49
- 4: H12-N1-C2-C3 -66°; N1-C2-C3-C4 -179°; C2-C3-C4-C5 177°; C3-C4-C5-Cl6 64°; C4-C5-O7-C8 145°, 1.54
- 5: H12-N1-C2-C3 -164°; N1-C2-C3-C4 -62°; C2-C3-C4-C5 178°; C3-C4-C5-Cl6 63°; C4-C5-O7-C8 144°, 1.56